# Conformers, computed (isolated molecules, atoms numbered as in the SMILES, hydrogens last, ±0.004 eV)

## CS[C@]1(C(F)F)C[C@H](CCc2ccccc2)[C@H](S(C)(=O)=O)C1

conformer: shape | ΔE (eV)
- 1: C1-S2-C3-C4 75°; S2-C3-C4-F5 176°; C7-C8-C9-C10 167°; C8-C9-C10-C11 176°; C9-C10-C11-C12 -87° | 0.000
- 2: C1-S2-C3-C4 -70°; S2-C3-C4-F5 -173°; C7-C8-C9-C10 83°; C8-C9-C10-C11 -58°; C9-C10-C11-C12 107° | 0.016
- 3: C1-S2-C3-C4 -76°; S2-C3-C4-F5 -178°; C7-C8-C9-C10 65°; C8-C9-C10-C11 178°; C9-C10-C11-C12 -97° | 0.029
- 4: C1-S2-C3-C4 -75°; S2-C3-C4-F5 -178°; C7-C8-C9-C10 62°; C8-C9-C10-C11 167°; C9-C10-C11-C12 27° | 0.036
- 5: C1-S2-C3-C4 -72°; S2-C3-C4-F5 -171°; C7-C8-C9-C10 62°; C8-C9-C10-C11 175°; C9-C10-C11-C12 -93° | 0.038

## CS[C@]1(C(F)F)C[C@H](CCc2ccccc2)[C@@H](S(C)(=O)=O)C1

- 1: C1-S2-C3-C4 -66°; S2-C3-C4-F5 -171°; C7-C8-C9-C10 81°; C8-C9-C10-C11 65°; C9-C10-C11-C12 -104° | 0.000
- 2: C1-S2-C3-C4 77°; S2-C3-C4-F5 -66°; C7-C8-C9-C10 -76°; C8-C9-C10-C11 66°; C9-C10-C11-C12 64° | 0.039
- 3: C1-S2-C3-C4 -79°; S2-C3-C4-F5 -67°; C7-C8-C9-C10 76°; C8-C9-C10-C11 68°; C9-C10-C11-C12 -99° | 0.054
- 4: C1-S2-C3-C4 -72°; S2-C3-C4-F5 60°; C7-C8-C9-C10 -50°; C8-C9-C10-C11 -62°; C9-C10-C11-C12 -66° | 0.073
- 5: C1-S2-C3-C4 -59°; S2-C3-C4-F5 -48°; C7-C8-C9-C10 58°; C8-C9-C10-C11 53°; C9-C10-C11-C12 58° | 0.096

## CS[C@]1(C(F)F)C[C@@H](CCc2ccccc2)[C@H](S(C)(=O)=O)C1

- 1: C1-S2-C3-C4 82°; S2-C3-C4-F5 57°; C7-C8-C9-C10 -70°; C8-C9-C10-C11 -55°; C9-C10-C11-C12 -55° | 0.000
- 2: C1-S2-C3-C4 176°; S2-C3-C4-F5 -70°; C7-C8-C9-C10 -59°; C8-C9-C10-C11 -51°; C9-C10-C11-C12 124° | 0.014
- 3: C1-S2-C3-C4 67°; S2-C3-C4-F5 -72°; C7-C8-C9-C10 48°; C8-C9-C10-C11 61°; C9-C10-C11-C12 -115° | 0.028
- 4: C1-S2-C3-C4 -75°; S2-C3-C4-F5 -178°; C7-C8-C9-C10 -62°; C8-C9-C10-C11 -177°; C9-C10-C11-C12 87° | 0.045
- 5: C1-S2-C3-C4 170°; S2-C3-C4-F5 59°; C7-C8-C9-C10 71°; C8-C9-C10-C11 -179°; C9-C10-C11-C12 -82° | 0.090

## CS[C@]1(C(F)F)C[C@@H](CCc2ccccc2)[C@@H](S(C)(=O)=O)C1

- 1: C1-S2-C3-C4 62°; S2-C3-C4-F5 53°; C7-C8-C9-C10 -174°; C8-C9-C10-C11 180°; C9-C10-C11-C12 -99° | 0.000
- 2: C1-S2-C3-C4 82°; S2-C3-C4-F5 -69°; C7-C8-C9-C10 -78°; C8-C9-C10-C11 62°; C9-C10-C11-C12 60° | 0.016
- 3: C1-S2-C3-C4 76°; S2-C3-C4-F5 -69°; C7-C8-C9-C10 -165°; C8-C9-C10-C11 -177°; C9-C10-C11-C12 83° | 0.025
- 4: C1-S2-C3-C4 -72°; S2-C3-C4-F5 62°; C7-C8-C9-C10 -65°; C8-C9-C10-C11 -62°; C9-C10-C11-C12 -75° | 0.031